## Isomers, calculated (gas phase, 298.15 K)

### C6H10ClN (±0.8 kJ/mol)

isomer: relative enthalpy (kJ/mol)
CN(C)/C=C\C=C\Cl: 24
CN(C)/C=C\C=C/Cl: 21
CN(C)/C=C/C=C/Cl: 5
CN(C)/C=C/C=C\Cl: 0

### C8H9NO2 (±0.9 kJ/mol)

CC#C[C@@H]1NC(=O)[C@@H]1[C@H]1CO1: 5
CC#C[C@@H]1NC(=O)[C@@H]1[C@@H]1CO1: 4
CC#C[C@@H]1NC(=O)[C@H]1[C@@H]1CO1: 3
CC#C[C@@H]1NC(=O)[C@H]1[C@H]1CO1: 0

### C5H10F2O2 (±0.8 kJ/mol)

CC[C@@H](O)[C@@H](O)C(F)F: 4
CC[C@@H](O)[C@H](O)C(F)F: 0

### C10H12N2O (±1 kJ/mol)

NC/C=C\c1cccc(C(N)=O)c1: 2
NC/C=C/c1cccc(C(N)=O)c1: 0

### C11H11NO4S (±1.1 kJ/mol)

C=C(/C=C\c1ccc([N+](=O)[O-])cc1)S(C)(=O)=O: 16
C=C(/C=C/c1ccc([N+](=O)[O-])cc1)S(C)(=O)=O: 0

### C9H12O (±0.8 kJ/mol)

CC#CC/C(O)=C\C1CC1: 11
CC#CC/C(O)=C/C1CC1: 0

### C13H10S (±3 kJ/mol)

C#CCc1ccc(-c2ccccc2)s1: 8
C#CCc1ccc(-c2cccs2)cc1: 8
C#Cc1cscc1Cc1ccccc1: 0

### C6H6N2O4S (±2 kJ/mol)

CS(=O)(=O)c1cnccc1[N+](=O)[O-]: 321
CS(=O)(=O)c1ccc([N+](=O)[O-])nc1: 300
CS(=O)(=O)c1nnc(C=O)cc1O: 134
CS(=O)(=O)c1cnc(C(=O)O)cn1: 7
CS(=O)(=O)c1ccnc(C(=O)O)n1: 0